Computed electron affinities of radicals (isolated molecules, 298.15 K, ±1.9 kJ/mol):

| radical | anion | electron affinity (kJ/mol) |
| --- | --- | --- |
| C=C(C=CF)C[NH] | C=C(C=CF)C[NH-] | 112 |
| C=C(C=C[NH])C(F)(F)F | C=C(C=C[NH-])C(F)(F)F | 181 |